**Conformers, computed (gas phase, atoms numbered as in the SMILES, hydrogens last, ±0.004 eV)**

CP(C)[C@]12CC[C@H](NO)[C@H]3CCOC[C@@]31COC[C@H]2C(N)=O:

| conformer | shape | energy above the lowest (eV) |
| --- | --- | --- |
| 1 | C1-P2-C4-C5 -149°; C6-C7-N8-O9 56°; C7-N8-O9-H35 127°; C18-C19-C20-N21 50°; C19-C20-N21-H48 6°; P2 on C4 axial; C19 on C4 equatorial; N8 on C7 equatorial; C11 on C10 equatorial; C14 on C15 equatorial; C16 on C15 axial; P2 on C4 equatorial; C5 on C4 axial; C14 on C15 axial; C10 on C15 equatorial; C20 on C19 equatorial; C7 on C10 equatorial; C16 on C15 axial; C4 on C15 equatorial | 0.000 |
| 2 | C1-P2-C4-C5 -147°; C6-C7-N8-O9 147°; C7-N8-O9-H35 129°; C18-C19-C20-N21 -105°; C19-C20-N21-H48 168°; P2 on C4 axial; C19 on C4 equatorial; N8 on C7 equatorial; C11 on C10 equatorial; C14 on C15 equatorial; C16 on C15 axial; P2 on C4 equatorial; C5 on C4 axial; C14 on C15 axial; C10 on C15 equatorial; C20 on C19 equatorial; C7 on C10 equatorial; C16 on C15 axial; C4 on C15 equatorial | 0.006 |
| 3 | C1-P2-C4-C5 -25°; C6-C7-N8-O9 56°; C7-N8-O9-H35 126°; C18-C19-C20-N21 -126°; C19-C20-N21-H48 -174°; P2 on C4 axial; C19 on C4 equatorial; N8 on C7 equatorial; C11 on C10 equatorial; C14 on C15 equatorial; C16 on C15 axial; P2 on C4 equatorial; C5 on C4 axial; C14 on C15 axial; C10 on C15 equatorial; C20 on C19 equatorial; C7 on C10 equatorial; C16 on C15 axial; C4 on C15 equatorial | 0.059 |
| 4 | C1-P2-C4-C5 -143°; C6-C7-N8-O9 70°; C7-N8-O9-H35 -123°; C18-C19-C20-N21 33°; C19-C20-N21-H48 174° | 0.111 |
| 5 | C1-P2-C4-C5 91°; C6-C7-N8-O9 -75°; C7-N8-O9-H35 126°; C18-C19-C20-N21 -111°; C19-C20-N21-H48 -10°; P2 on C4 axial; C19 on C4 equatorial; N8 on C7 equatorial; C11 on C10 equatorial; C14 on C15 equatorial; C16 on C15 axial; P2 on C4 equatorial; C5 on C4 axial; C14 on C15 axial; C10 on C15 equatorial; C20 on C19 equatorial; C7 on C10 equatorial; C16 on C15 axial; C4 on C15 equatorial | 0.197 |

CP(C)[C@]12CC[C@H](NO)[C@@H]3CCOC[C@]31COC[C@H]2C(N)=O:

| conformer | shape | energy above the lowest (eV) |
| --- | --- | --- |
| 1 | C1-P2-C4-C5 -142°; C6-C7-N8-O9 58°; C7-N8-O9-H35 126°; C18-C19-C20-N21 -175°; C19-C20-N21-H48 -5° | 0.000 |
| 2 | C1-P2-C4-C5 -45°; C6-C7-N8-O9 -176°; C7-N8-O9-H35 -126°; C18-C19-C20-N21 -177°; C19-C20-N21-H48 176° | 0.041 |
| 3 | C1-P2-C4-C5 -45°; C6-C7-N8-O9 -175°; C7-N8-O9-H35 -126°; C18-C19-C20-N21 -39°; C19-C20-N21-H48 -171° | 0.050 |
| 4 | C1-P2-C4-C5 -50°; C6-C7-N8-O9 50°; C7-N8-O9-H35 -108°; C18-C19-C20-N21 -45°; C19-C20-N21-H48 -9° | 0.096 |

OCOc1nnnc(Br)c1Oc1cc(O)nnn1:

| conformer | shape | energy above the lowest (eV) |
| --- | --- | --- |
| 1 | H19-O1-C2-O3 77°; O1-C2-O3-C4 -70°; C2-O3-C4-N5 7°; C8-C10-O11-C12 -117°; C10-O11-C12-C13 -169°; hydrogen bond O1-H···N5 2.22 Å | 0.000 |
| 2 | H19-O1-C2-O3 76°; O1-C2-O3-C4 -69°; C2-O3-C4-N5 3°; C8-C10-O11-C12 110°; C10-O11-C12-C13 175°; hydrogen bond O1-H···N5 2.22 Å | 0.025 |
| 3 | H19-O1-C2-O3 -73°; O1-C2-O3-C4 173°; C2-O3-C4-N5 8°; C8-C10-O11-C12 -119°; C10-O11-C12-C13 -173° | 0.149 |
| 4 | H19-O1-C2-O3 -72°; O1-C2-O3-C4 -78°; C2-O3-C4-N5 -6°; C8-C10-O11-C12 -111°; C10-O11-C12-C13 -176° | 0.172 |